**Calculated enthalpies of isomers of C6H13NO2 (isolated molecules, 298.15 K, from a machine-learned potential, ±0.8 kJ/mol)**

isomer	relative enthalpy (kJ/mol)
CO/C(C)=N\CCCO	17.9
CO/C(C)=N/CCCO	0.0